# Calculated bond dissociation enthalpy by substituent (isolated molecules, 298.15 K, ±2 kJ/mol)

| substituent | molecule | product | bond dissociation enthalpy (kJ/mol) |
| --- | --- | --- | --- |
| acetoxy | CC(=O)Oc1ccc(C=O)cc1 | CC(=O)Oc1c[c]c(C=O)cc1 + [H] | 475.1 |
| hydroxymethyl | O=Cc1ccc(CO)cc1 | O=Cc1[c]cc(CO)cc1 + [H] | 474.8 |
| fluoro | O=Cc1ccc(F)cc1 | O=Cc1[c]cc(F)cc1 + [H] | 475.7 |
| phenyl | O=Cc1ccc(-c2ccccc2)cc1 | O=Cc1[c]cc(-c2ccccc2)cc1 + [H] | 473.9 |
| chloro | O=Cc1ccc(Cl)cc1 | O=Cc1[c]cc(Cl)cc1 + [H] | 475.2 |
| nitro | O=Cc1ccc([N+](=O)[O-])cc1 | O=Cc1[c]cc([N+](=O)[O-])cc1 + [H] | 477.5 |
| bromo | O=Cc1ccc(Br)cc1 | O=Cc1[c]cc(Br)cc1 + [H] | 481.6 |
| formyl | O=Cc1ccc(C=O)cc1 | O=Cc1[c]cc(C=O)cc1 + [H] | 474.9 |
| benzyl | O=Cc1ccc(Cc2ccccc2)cc1 | O=Cc1[c]cc(Cc2ccccc2)cc1 + [H] | 473.7 |
| ethynyl | C#Cc1ccc(C=O)cc1 | C#Cc1c[c]c(C=O)cc1 + [H] | 475.2 |
| methylthio | CSc1ccc(C=O)cc1 | CSc1c[c]c(C=O)cc1 + [H] | 473.4 |
| mercapto | O=Cc1ccc(S)cc1 | O=Cc1[c]cc(S)cc1 + [H] | 474.2 |

| substituent | molecule | product | bond dissociation enthalpy (kJ/mol) |
| --- | --- | --- | --- |
| hydroxy | COC(=O)COC(=O)C(N)O | COC(=O)COC(=O)C([NH])O + [H] | 432.0 |
| nitro | COC(=O)COC(=O)C(N)[N+](=O)[O-] | COC(=O)COC(=O)C([NH])[N+](=O)[O-] + [H] | 445.3 |
| acetyl | COC(=O)COC(=O)C(N)C(C)=O | COC(=O)COC(=O)C([NH])C(C)=O + [H] | 429.7 |
| methyl | COC(=O)COC(=O)C(C)N | COC(=O)COC(=O)C(C)[NH] + [H] | 423.7 |
| dimethylamino | COC(=O)COC(=O)C(N)N(C)C | COC(=O)COC(=O)C([NH])N(C)C + [H] | 437.5 |
| cyclopropyl | COC(=O)COC(=O)C(N)C1CC1 | COC(=O)COC(=O)C([NH])C1CC1 + [H] | 423.6 |
| mercapto | COC(=O)COC(=O)C(N)S | COC(=O)COC(=O)C([NH])S + [H] | 427.2 |
| methoxy | COC(=O)COC(=O)C(N)OC | COC(=O)COC(=O)C([NH])OC + [H] | 440.1 |
| ethyl | CCC(N)C(=O)OCC(=O)OC | CCC([NH])C(=O)OCC(=O)OC + [H] | 422.5 |
| amino | COC(=O)COC(=O)C(N)N | COC(=O)COC(=O)C([NH])N + [H] | 433.5 |
| H | COC(=O)COC(=O)CN | COC(=O)COC(=O)C[NH] + [H] | 421.9 |
| phenyl | COC(=O)COC(=O)C(N)c1ccccc1 | COC(=O)COC(=O)C([NH])c1ccccc1 + [H] | 426.5 |

| substituent | molecule | product | bond dissociation enthalpy (kJ/mol) |
| --- | --- | --- | --- |
| propynyl | CC#CC(N)C(=O)NCC1CCC1 | CC#CC(N)C(=O)N[CH]C1CCC1 + [H] | 386.4 |
| cyano | N#CC(N)C(=O)NCC1CCC1 | N#CC(N)C(=O)N[CH]C1CCC1 + [H] | 386.8 |
| H | NCC(=O)NCC1CCC1 | NCC(=O)N[CH]C1CCC1 + [H] | 385.4 |
| 4-aminophenyl | Nc1ccc(C(N)C(=O)NCC2CCC2)cc1 | Nc1ccc(C(N)C(=O)N[CH]C2CCC2)cc1 + [H] | 389.3 |
| phenoxy | NC(Oc1ccccc1)C(=O)NCC1CCC1 | NC(Oc1ccccc1)C(=O)N[CH]C1CCC1 + [H] | 391.3 |
| dimethylphosphino | CP(C)C(N)C(=O)NCC1CCC1 | CP(C)C(N)C(=O)N[CH]C1CCC1 + [H] | 383.6 |